# Computed proton affinities (gas phase, 298.15 K, machine-learned potential, ±2 kJ/mol)

## C#CCC(N)CC1CC1

{"ion_formed": "C#CCC([NH3+])CC1CC1", "atom": "N", "proton_affinity_kj_per_mol": 943.5}

## C#CCC(N)CNC(C)=O

{"ion_formed": "C#CCC([NH3+])CNC(C)=O", "atom": "N", "proton_affinity_kj_per_mol": 976.5}

## C#CCC(N)F

{"ion_formed": "C#CCC([NH3+])F", "atom": "N", "proton_affinity_kj_per_mol": 857.7}

## C#CCC(N)c1ccc(C(F)(F)F)cc1

{"ion_formed": "C#CCC([NH3+])c1ccc(C(F)(F)F)cc1", "atom": "N", "proton_affinity_kj_per_mol": 908.1}

## C#CCCC(N)S(C)=O

{"ion_formed": "C#CCCC(N)S(C)=[OH+]", "atom": "O", "proton_affinity_kj_per_mol": 923.3}
{"ion_formed": "C#CCCC([NH3+])S(C)=O", "atom": "N", "proton_affinity_kj_per_mol": 915.8}

## C=C(C)C(N)CC(=O)OC

{"ion_formed": "C=C(C)C([NH3+])CC(=O)OC", "atom": "N", "proton_affinity_kj_per_mol": 952.9}